Computed positions (Å), relaxed molecules. Atoms in no particular order

atom x y z
C1 -1.02 2.77 -1.54
C2 -0.83 -0.27 0.86
H3 -2.26 1.33 0.69
C4 -0.54 1.89 -0.42
N5 1.30 -1.42 0.61
O6 0.56 2.02 0.07
H7 -0.33 3.60 -1.69
O8 0.04 -1.07 -1.23
H9 1.31 -1.33 1.61
H10 -0.98 0.29 2.82
H11 3.20 -2.21 0.49
H12 -2.03 3.14 -1.34
H13 0.29 0.97 2.02
C14 2.29 -2.16 -0.10
H15 -1.08 2.17 -2.45
C16 -1.51 0.84 0.07
H17 0.88 -3.56 -1.35
S18 1.83 -3.89 -0.46
N19 -0.25 0.11 2.14
H20 -2.03 0.42 -0.79
H21 -1.57 -1.05 1.06
H22 2.50 -1.66 -1.04
C23 0.21 -0.94 -0.03

Bonds of each atom but hydrogen, with their lengths:
C1: C4 1.50, H7 1.09, H12 1.09, H15 1.09
C2: C16 1.52, N19 1.46, H21 1.09, C23 1.52
C4: C1 1.50, O6 1.21, C16 1.51
N5: H9 1.00, C14 1.43, C23 1.35
O6: C4 1.21
O8: C23 1.22
C14: N5 1.43, H11 1.09, S18 1.83, H22 1.09
C16: C2 1.52, H3 1.09, C4 1.51, H20 1.09
S18: C14 1.83, H17 1.34
N19: C2 1.46, H10 1.01, H13 1.02
C23: C2 1.52, N5 1.35, O8 1.22

Double bonds: C4=O6, O8=C23

C2 [C@H]: H21, N19, C23 anticlockwise seen from C16

SMILES: CC(=O)C[C@H](N)C(=O)NCS

Atoms in the order of the SMILES: C1, C4, O6, C16, C2, N19, C23, O8, N5, C14, S18

atom x y z
C1 0.80 -0.86 -0.90
C2 0.24 0.55 -0.80
H3 0.93 0.98 1.18
C4 -0.65 2.35 0.78
H5 -0.72 -3.47 0.83
H6 1.72 -0.93 -0.31
H7 0.94 -2.71 1.12
C8 -0.19 -1.89 -0.45
H9 -0.77 2.61 1.83
H10 -0.06 3.12 0.28
H11 -0.66 0.23 1.10
H12 -0.67 0.65 -1.39
Cl13 -2.28 2.39 0.04
H14 1.08 -1.04 -1.94
C15 -0.02 0.98 0.63
C16 0.02 -2.73 0.56
Cl17 1.41 1.70 -1.56
H18 -1.12 -1.93 -1.00

Bonds of each atom but hydrogen, with their lengths:
C1: C2 1.52, H6 1.10, C8 1.50, H14 1.09
C2: C1 1.52, H12 1.09, C15 1.52, Cl17 1.81
C4: H9 1.09, H10 1.09, Cl13 1.79, C15 1.52
C8: C1 1.50, C16 1.33, H18 1.08
Cl13: C4 1.79
C15: C2 1.52, H3 1.10, C4 1.52, H11 1.09
C16: H5 1.08, H7 1.08, C8 1.33
Cl17: C2 1.81

Double bond: C8=C16

C2 [C@H]: H12, Cl17, C15 anticlockwise seen from C1

SMILES: C=CC[C@H](Cl)CCCl

Atoms in the order of the SMILES: C16, C8, C1, C2, Cl17, C15, C4, Cl13

atom x y z
C1 -0.88 -1.79 -1.97
H2 2.50 1.81 0.71
H3 0.02 -2.40 -2.00
F4 -1.82 -3.42 -0.55
O5 1.94 2.47 2.31
C6 -2.08 -2.65 -1.68
H7 2.40 2.40 3.15
H8 0.03 2.11 3.04
C9 -0.73 -0.65 -0.97
C10 0.17 1.60 0.96
C11 1.04 0.85 0.00
C12 0.63 -0.12 -0.84
O13 -1.71 -0.22 -0.38
H14 -2.27 -3.34 -2.50
O15 2.34 1.20 -0.03
H16 -2.96 -2.04 -1.48
C17 0.75 1.66 2.36
H18 -0.99 -1.33 -2.96
H19 0.99 0.66 2.72
H20 0.05 2.63 0.60
H21 1.39 -0.57 -1.47
H22 -0.81 1.14 0.98

Bonds of each atom but hydrogen, with their lengths:
C1: H3 1.09, C6 1.50, C9 1.52, H18 1.10
F4: C6 1.39
O5: H7 0.96, C17 1.44
C6: C1 1.50, F4 1.39, H14 1.09, H16 1.09
C9: C1 1.52, C12 1.47, O13 1.22
C10: C11 1.50, C17 1.52, H20 1.10, H22 1.08
C11: C10 1.50, C12 1.35, O15 1.35
C12: C9 1.47, C11 1.35, H21 1.08
O13: C9 1.22
O15: H2 0.97, C11 1.35
C17: O5 1.44, H8 1.09, C10 1.52, H19 1.09

Double bonds: C9=O13, C11=C12

C12=C11 E: C9 and O15 on opposite sides

SMILES: O=C(/C=C(/O)CCO)CCF

Atoms in the order of the SMILES: O13, C9, C12, C11, O15, C10, C17, O5, C1, C6, F4

atom x y z
C1 -2.73 -0.94 1.17
H2 2.03 1.79 -1.83
H3 4.45 0.71 1.94
C4 3.42 0.55 1.63
O5 0.84 0.11 0.86
H6 -3.53 -0.11 -1.17
H7 0.91 2.12 0.45
H8 2.87 -0.25 2.09
H9 -3.08 0.09 1.11
H10 1.07 -1.12 -1.27
C11 -0.52 0.12 0.86
C12 -3.10 -1.11 -1.14
O13 -3.29 -1.71 0.12
H14 -3.60 -1.74 -1.87
H15 -0.99 1.07 0.62
H16 3.44 2.14 0.26
H17 -3.12 -1.38 2.09
C18 1.46 1.20 0.22
C19 1.25 -0.27 -1.91
C20 1.46 1.04 -1.29
O21 0.21 0.72 -1.89
H22 -0.73 -1.90 1.37
C23 -1.23 -0.96 1.16
C24 2.87 1.34 0.71
H25 -2.04 -1.03 -1.40
H26 1.67 -0.47 -2.89

Bonds of each atom but hydrogen, with their lengths:
C1: H9 1.09, O13 1.42, H17 1.09, C23 1.50
C4: H3 1.09, H8 1.07, C24 1.33
O5: C11 1.36, C18 1.41
C11: O5 1.36, H15 1.09, C23 1.33
C12: H6 1.09, O13 1.41, H14 1.09, H25 1.09
O13: C1 1.42, C12 1.41
C18: O5 1.41, H7 1.10, C20 1.52, C24 1.50
C19: H10 1.08, C20 1.46, O21 1.44, H26 1.08
C20: H2 1.09, C18 1.52, C19 1.46, O21 1.42
O21: C19 1.44, C20 1.42
C23: C1 1.50, C11 1.33, H22 1.09
C24: C4 1.33, H16 1.08, C18 1.50

Double bonds: C4=C24, C11=C23

C18 [C@H]: H7, O5, C20 anticlockwise seen from C24
C11=C23 E: O5 and C1 on opposite sides

SMILES: C=C[C@H](O/C=C/COC)[C@H]1CO1

Atoms in the order of the SMILES: C4, C24, C18, O5, C11, C23, C1, O13, C12, C20, C19, O21

atom x y z
O1 1.51 1.11 2.13
H2 -0.79 -1.93 0.48
H3 1.52 1.58 -0.36
Cl4 -1.19 -2.96 -2.15
S5 0.39 0.25 1.90
H6 -1.10 1.45 3.20
C7 -0.37 -1.55 -1.60
H8 1.43 1.05 -2.80
H9 -1.94 0.60 1.87
C10 -0.33 -1.27 -0.24
C11 0.94 0.41 -2.08
H12 -1.03 2.11 1.54
H13 0.22 -0.96 -3.58
O14 0.23 -0.97 2.63
C15 0.26 -0.72 -2.52
C16 0.35 -0.13 0.17
C17 -1.08 1.20 2.14
C18 0.98 0.72 -0.73

Bonds of each atom but hydrogen, with their lengths:
O1: S5 1.43
Cl4: C7 1.72
S5: O1 1.43, O14 1.43, C16 1.77, C17 1.77
C7: Cl4 1.72, C10 1.39, C15 1.39
C10: H2 1.08, C7 1.39, C16 1.39
C11: H8 1.08, C15 1.39, C18 1.39
O14: S5 1.43
C15: C7 1.39, C11 1.39, H13 1.09
C16: S5 1.77, C10 1.39, C18 1.39
C17: S5 1.77, H6 1.09, H9 1.08, H12 1.09
C18: H3 1.08, C11 1.39, C16 1.39

Double bonds: O1=S5, S5=O14
Aromatic bonds: C7:C10, C7:C15, C10:C16, C11:C15, C11:C18, C16:C18

SMILES: CS(=O)(=O)c1cccc(Cl)c1

Atoms in the order of the SMILES: C17, S5, O1, O14, C16, C18, C11, C15, C7, Cl4, C10

atom x y z
C1 -0.10 -0.39 1.35
C2 0.53 -0.40 0.10
H3 1.91 2.71 0.24
C4 -0.88 -1.93 -1.46
C5 1.35 1.84 0.54
C6 0.43 -1.60 -0.77
C7 0.81 2.97 2.64
N8 0.88 3.89 3.34
H9 1.75 0.74 -1.25
C10 0.32 -1.47 -2.25
C11 -2.93 -0.28 -1.17
C12 -0.01 0.70 2.19
H13 -3.75 0.38 -1.04
H14 0.82 -2.20 -2.87
C15 0.71 1.83 1.78
H16 0.96 -2.47 -0.40
H17 -0.68 -1.26 1.66
C18 -2.00 -1.04 -1.31
C19 1.25 0.73 -0.29
H20 -0.50 0.71 3.15
H21 -1.13 -2.98 -1.52
H22 0.27 -0.48 -2.66

Bonds of each atom but hydrogen, with their lengths:
C1: C2 1.40, C12 1.38, H17 1.09
C2: C1 1.40, C6 1.49, C19 1.40
C4: C6 1.52, C10 1.51, C18 1.44, H21 1.08
C5: H3 1.08, C15 1.40, C19 1.39
C6: C2 1.49, C4 1.52, C10 1.49, H16 1.08
C7: N8 1.16, C15 1.43
N8: C7 1.16
C10: C4 1.51, C6 1.49, H14 1.08, H22 1.07
C11: H13 1.06, C18 1.21
C12: C1 1.38, C15 1.40, H20 1.08
C15: C5 1.40, C7 1.43, C12 1.40
C18: C4 1.44, C11 1.21
C19: C2 1.40, C5 1.39, H9 1.08

Triple bonds: C7#N8, C11#C18
Aromatic bonds: C1:C2, C1:C12, C2:C19, C5:C15, C5:C19, C12:C15

SMILES: C#C[C@H]1C[C@H]1c1ccc(C#N)cc1

Atoms in the order of the SMILES: C11, C18, C4, C10, C6, C2, C19, C5, C15, C7, N8, C12, C1